## Deprotonation enthalpies (calculated, gas phase, 298.15 K, from a machine-learned potential, ±2 kJ/mol)

### CC(=O)Oc1nc(CO)c[nH]1

ion formed: atom; deprotonation enthalpy (kJ/mol)
CC(=O)Oc1nc(CO)c[n-]1: N; 1398
[CH2-]C(=O)Oc1nc(CO)c[nH]1: C; 1462
CC(=O)Oc1nc(C[O-])c[nH]1: O; 1566

### CC(=O)Oc1nc(Cc2ccccc2)c[nH]1

CC(=O)Oc1nc(Cc2ccccc2)c[n-]1: N; 1410
[CH2-]C(=O)Oc1nc(Cc2ccccc2)c[nH]1: C; 1473

### CC(=O)Oc1nc(Cl)c[nH]1

CC(=O)Oc1nc(Cl)c[n-]1: N; 1384
[CH2-]C(=O)Oc1nc(Cl)c[nH]1: C; 1457

### CC(=O)Oc1nc(F)c[nH]1

CC(=O)Oc1nc(F)c[n-]1: N; 1414
[CH2-]C(=O)Oc1nc(F)c[nH]1: C; 1461